## Tautomers, computed (isolated molecules, 298.15 K, machine-learned potential, ±1.9 kJ/mol)

tautomer A,tautomer B,ΔH (A to B) (kJ/mol),ΔG (A to B) (kJ/mol)
C=CCC(C)C(=O)N=[N+]=[N-],C=CCC(C)=C(O)N=[N+]=[N-],76,76
N#CC1CC(S)CCC1=O,N#CC1=C(O)CCC(S)C1,5,5
N#CC1CC(S)CCC1=O,N#CC1CC(S)CC=C1O,36,36
CC(=O)NCC(=O)C(=O)CCC(=O)O,CC(=O)NCC(O)=C(O)C=CC(=O)O,42,42
CC(=O)NCC(=O)C(=O)CCC(=O)O,CC(=O)NCC(=O)C(=O)CC=C(O)O,98,96
CC(=O)NCC(=O)C(=O)CCC(=O)O,CC(=O)NC=C(O)C(=O)CCC(=O)O,-10,-15
CC(=O)NCC(=O)C(=O)CCC(=O)O,CC(=O)NCC(=O)C(O)C=CC(=O)O,48,45
CON=Cc1nc(C(C=CN)OC)ns1,CON=Cc1nc(C(CC=N)OC)ns1,-2,-4
COOCC(=O)OCC=O,COOCC(=O)OC=CO,29,28
COOCC(=O)OCC=O,COOC=C(O)OC=CO,137,135
COOCC(=O)OCC=O,COOC=C(O)OCC=O,101,97